## Conformers, computed (isolated molecules, atoms numbered as in the SMILES, hydrogens last, ±0.1 kcal/mol)

### NC(=O)c1c[nH]c2cc(Cl)ccc12

| conformer | shape | relative energy (kcal/mol) |
| --- | --- | --- |
| 1 | H14-N1-C2-O3 -156°; N1-C2-C4-C5 -163° | 0.00 |
| 2 | H14-N1-C2-O3 155°; N1-C2-C4-C5 -13° | 0.12 |

### NC(=O)c1c[nH]c2cc(N)ccc12

| conformer | shape | relative energy (kcal/mol) |
| --- | --- | --- |
| 1 | H14-N1-C2-O3 156°; N1-C2-C4-C5 163°; C8-C9-N10-H19 154° | 0.00 |
| 2 | H14-N1-C2-O3 154°; N1-C2-C4-C5 -13°; C8-C9-N10-H19 -26° | 0.28 |

### NC(=O)c1ccc2c(C(=O)O)c[nH]c2c1

| conformer | shape | relative energy (kcal/mol) |
| --- | --- | --- |
| 1 | H16-N1-C2-O3 -160°; N1-C2-C4-C5 16°; C7-C8-C9-O10 0°; C8-C9-O11-H20 -180° | 0.00 |
| 2 | H16-N1-C2-O3 159°; N1-C2-C4-C5 -19°; C7-C8-C9-O10 -180°; C8-C9-O11-H20 180° | 0.52 |
| 3 | H16-N1-C2-O3 -11°; N1-C2-C4-C5 -158°; C7-C8-C9-O10 0°; C8-C9-O11-H20 -180° | 1.29 |
| 4 | H16-N1-C2-O3 155°; N1-C2-C4-C5 158°; C7-C8-C9-O10 180°; C8-C9-O11-H20 180° | 1.61 |
| 5 | H16-N1-C2-O3 161°; N1-C2-C4-C5 -19°; C7-C8-C9-O10 9°; C8-C9-O11-H20 7° | 6.73 |

### NC(=O)c1ccc2c(O)c[nH]c2c1

| conformer | shape | relative energy (kcal/mol) |
| --- | --- | --- |
| 1 | H14-N1-C2-O3 158°; N1-C2-C4-C5 -17°; C7-C8-O9-H18 -2° | 0.00 |
| 2 | H14-N1-C2-O3 159°; N1-C2-C4-C5 -19°; C7-C8-O9-H18 -180° | 0.01 |
| 3 | H14-N1-C2-O3 -156°; N1-C2-C4-C5 -159°; C7-C8-O9-H18 -1° | 0.70 |
| 4 | H14-N1-C2-O3 155°; N1-C2-C4-C5 158°; C7-C8-O9-H18 180° | 0.98 |